Geometry, calculated (isolated molecules, Å, at the energy minimum):

NCc1cccc(NC(=O)Nc2ccccn2)c1, C13H14N4O:

32
NCc1cccc(NC(=O)Nc2ccccn2)c1 C13H14N4O
N -3.52 -1.13 2.00
C -4.10 -0.27 0.97
C -3.10 0.74 0.48
C -3.49 2.05 0.19
C -2.56 2.96 -0.29
C -1.24 2.60 -0.51
C -0.84 1.29 -0.22
N 0.47 0.81 -0.39
C 1.52 1.48 -0.93
O 1.52 2.62 -1.34
N 2.71 0.74 -1.02
C 3.03 -0.56 -0.69
C 4.33 -1.02 -0.96
C 4.66 -2.31 -0.63
C 3.70 -3.14 -0.04
C 2.45 -2.60 0.18
N 2.11 -1.34 -0.13
C -1.77 0.37 0.27
H -3.30 -0.58 2.82
H -4.20 -1.83 2.29
H -5.00 0.27 1.29
H -4.40 -0.91 0.14
H -4.51 2.35 0.36
H -2.87 3.98 -0.51
H -0.52 3.31 -0.89
H 0.67 -0.14 -0.12
H 3.43 1.29 -1.44
H 5.05 -0.35 -1.42
H 5.66 -2.69 -0.83
H 3.92 -4.16 0.23
H 1.67 -3.19 0.64
H -1.46 -0.64 0.50

Rotational constants (GHz): 0.732, 0.219, 0.169

COCC/N=C(/CC(=O)O)OC, C7H13NO4:

25
COCC/N=C(/CC(=O)O)OC C7H13NO4
C 2.80 -2.40 1.61
O 1.71 -1.97 0.82
C 2.13 -1.14 -0.23
C 0.91 -0.64 -0.96
N 0.15 0.25 -0.10
C -0.96 0.71 -0.50
C -1.78 1.63 0.35
C -1.31 1.96 1.77
O -1.99 2.69 2.44
O -0.18 1.43 2.19
O -1.42 0.37 -1.73
C -2.71 0.81 -2.15
H 2.40 -3.03 2.39
H 3.51 -2.98 1.01
H 3.32 -1.55 2.05
H 2.78 -1.69 -0.92
H 2.71 -0.29 0.16
H 0.30 -1.49 -1.27
H 1.22 -0.11 -1.87
H -1.89 2.59 -0.16
H -2.80 1.24 0.46
H 0.19 0.87 1.45
H -2.79 1.90 -2.13
H -2.81 0.46 -3.17
H -3.49 0.37 -1.53

Rotational constants (GHz): 1.097, 0.551, 0.384

CSC/N=C/CF, C4H8FNS:

15
CSC/N=C/CF C4H8FNS
C -1.21 2.17 1.21
S -1.82 1.30 -0.25
C -1.26 -0.36 0.16
N 0.19 -0.44 0.13
C 0.70 -1.15 -0.79
C 2.19 -1.23 -0.95
F 2.55 -2.53 -1.24
H -1.70 1.80 2.11
H -0.14 2.06 1.29
H -1.46 3.22 1.07
H -1.74 -1.03 -0.57
H -1.60 -0.61 1.16
H 0.11 -1.70 -1.53
H 2.52 -0.60 -1.77
H 2.68 -0.92 -0.03

Rotational constants (GHz): 6.821, 0.755, 0.727